Distorted molecules, computed positions (Å) and forces (eV/Å, ±0.009). Atoms in the order of the SMILES, hydrogens last

OCOC(=S)C[SiH3]

Energy above the relaxed shape: 6.24 eV

atom,x (Å),y (Å),z (Å),Fx (eV/Å),Fy (eV/Å),Fz (eV/Å)
O1,1.56,0.89,1.98,-0.68,3.55,3.60
C2,1.98,1.21,0.82,-16.84,12.32,6.37
O3,0.71,0.89,-0.15,2.48,3.19,0.79
C4,0.62,-0.33,-0.22,-5.76,-3.26,-3.74
S5,1.25,-1.66,0.40,1.45,-1.02,1.02
C6,-0.83,-0.64,-1.24,10.99,2.28,-6.66
Si7,-2.20,-0.65,-0.40,-6.05,1.90,4.75
H8,1.62,0.00,2.12,0.35,-3.67,0.45
H9,2.03,2.21,0.60,0.43,2.30,0.17
H10,2.53,0.73,0.48,16.37,-13.92,-9.99
H11,-0.48,-1.55,-1.93,-1.07,1.83,1.62
H12,-0.76,0.40,-2.06,-0.33,-3.02,2.32
H13,-3.22,-0.71,-1.40,-1.28,0.10,-0.53
H14,-2.25,-1.78,0.41,-0.26,-1.55,1.09
H15,-2.38,0.57,0.62,0.19,-1.04,-1.30

Bond to hydrogen, length, relaxed length, force on H away from its neighbour:
O1–H8 0.90 0.97 3.71
C2–H9 1.03 1.09 2.23
C2–H10 0.81 1.09 23.70
C6–H11 1.19 1.09 -2.64
C6–H12 1.33 1.09 -3.82
Si7–H13 1.43 1.47 1.28
Si7–H14 1.39 1.48 1.90
Si7–H15 1.60 1.48 -1.64

CO[C@H](CSC)OC(C)=O

Energy above the relaxed shape: 0.74 eV

atom,x (Å),y (Å),z (Å),Fx (eV/Å),Fy (eV/Å),Fz (eV/Å)
C1,1.06,-2.63,0.37,-0.39,-0.67,0.73
O2,1.09,-1.77,-0.72,-0.09,0.17,-1.57
C3,0.27,-0.66,-0.57,1.15,0.14,2.52
C4,0.23,0.13,-1.84,-1.84,-1.87,-0.21
S5,-0.66,1.62,-1.71,0.78,2.30,-0.25
C6,-2.32,1.14,-1.43,-1.27,-0.71,-0.38
O7,0.97,0.13,0.47,-1.16,0.55,0.14
C8,0.16,0.73,1.43,4.22,0.58,-1.76
C9,0.94,1.71,2.17,1.75,-1.06,3.05
O10,-0.97,0.55,1.60,-4.20,-1.38,0.16
H11,1.47,-2.16,1.24,0.07,0.19,0.38
H12,0.02,-2.90,0.56,-0.09,-0.24,0.31
H13,1.63,-3.55,0.20,-0.09,0.36,-0.45
H14,-0.68,-0.87,-0.03,0.23,-0.21,-1.22
H15,-0.23,-0.53,-2.60,0.13,0.22,0.14
H16,1.19,0.36,-2.21,1.22,0.27,-0.06
H17,-3.01,2.04,-1.52,1.02,-1.07,0.29
H18,-2.37,0.66,-0.44,-0.52,0.30,-0.41
H19,-2.59,0.42,-2.24,-0.14,0.43,0.72
H20,0.36,2.01,3.07,0.17,0.16,-0.65
H21,1.24,2.54,1.59,0.22,0.68,-0.58
H22,1.87,1.19,2.60,-1.17,0.86,-0.88

Bond to hydrogen, length, relaxed length, force on H away from its neighbour:
C1–H11 1.07 1.09 0.42
C1–H12 1.09 1.10 0.20
C1–H13 1.10 1.08 -0.28
C3–H14 1.11 1.08 -0.75
C4–H15 1.11 1.09 -0.28
C4–H16 1.05 1.09 1.19
C6–H17 1.14 1.08 -1.49
C6–H18 1.10 1.09 -0.48
C6–H19 1.12 1.09 -0.77
C9–H20 1.11 1.08 -0.57
C9–H21 1.06 1.09 0.92
C9–H22 1.15 1.09 -1.67

CCC1=NCCO1

Energy above the relaxed shape: 0.27 eV

atom,x (Å),y (Å),z (Å),Fx (eV/Å),Fy (eV/Å),Fz (eV/Å)
C1,-2.03,-0.30,1.26,2.57,2.57,2.91
C2,-1.01,-1.17,0.59,-0.08,-0.77,-0.70
C3,0.02,-0.41,-0.16,-0.02,0.14,0.01
N4,0.18,-0.40,-1.42,0.00,-0.01,0.00
C5,1.32,0.50,-1.68,0.00,-0.03,0.03
C6,1.77,0.99,-0.29,-0.01,-0.01,-0.02
O7,0.86,0.34,0.62,-0.02,-0.03,0.00
H8,-2.71,-0.82,1.89,-0.79,-0.70,0.21
H9,-2.51,0.40,0.63,-0.63,0.30,-0.84
H10,-1.44,0.39,2.03,-1.20,-1.32,-1.47
H11,-1.54,-1.79,-0.12,0.26,-0.23,-0.18
H12,-0.51,-1.82,1.31,-0.08,0.07,0.05
H13,2.10,-0.05,-2.20,0.00,0.00,0.00
H14,0.99,1.31,-2.33,-0.01,0.01,-0.01
H15,1.67,2.06,-0.16,0.00,0.02,0.00
H16,2.78,0.69,-0.04,0.01,0.00,0.01

Bond to hydrogen, length, relaxed length, force on H away from its neighbour:
C1–H8 1.06 1.09 0.97
C1–H9 1.06 1.09 0.99
C1–H10 1.19 1.08 -2.31
C2–H11 1.08 1.08 0.12
C2–H12 1.09 1.09 -0.05
C5–H13 1.09 1.09 0.00
C5–H14 1.09 1.09 0.02
C6–H15 1.08 1.08 0.02
C6–H16 1.08 1.08 0.01

CC(C)/C=C\[C@H]1C[C@@H]1C(F)(F)F

Energy above the relaxed shape: 0.46 eV

atom,x (Å),y (Å),z (Å),Fx (eV/Å),Fy (eV/Å),Fz (eV/Å)
C1,-1.35,-0.81,-1.96,-0.60,-0.84,0.70
C2,-1.29,-0.71,-0.42,-0.59,0.60,-0.48
C3,-2.67,-1.00,0.18,1.64,-3.37,1.53
C4,-0.25,-1.61,0.12,1.01,0.05,0.99
C5,0.86,-1.28,0.83,-1.96,0.42,-1.37
C6,1.27,0.10,1.16,-0.03,-0.05,-0.11
C7,2.62,0.58,0.81,2.71,-1.76,-0.84
C8,1.48,1.13,0.10,-0.98,-0.12,-1.72
C9,1.10,2.52,0.37,-0.90,0.30,-2.68
F10,1.74,3.38,-0.46,0.32,-0.13,0.26
F11,1.31,2.91,1.58,0.21,0.53,1.82
F12,-0.21,2.73,0.07,0.06,-0.18,0.49
H13,-0.40,-0.57,-2.39,0.35,0.25,-0.42
H14,-1.62,-1.84,-2.24,0.26,0.06,0.06
H15,-2.16,-0.21,-2.34,0.02,0.49,-0.22
H16,-1.07,0.33,-0.17,0.19,-0.05,-0.01
H17,-3.42,-0.41,-0.21,-1.48,1.44,-0.62
H18,-2.59,-0.96,1.29,-0.30,0.38,-0.76
H19,-2.96,-2.10,-0.01,0.42,1.33,-0.02
H20,-0.44,-2.67,-0.01,0.02,-0.20,-0.11
H21,1.47,-2.05,1.19,0.84,-1.03,0.48
H22,0.88,0.48,2.07,-0.28,0.35,0.77
H23,3.28,-0.14,0.21,-1.07,1.13,0.94
H24,3.19,1.22,1.46,-0.04,0.11,0.28
H25,1.30,0.84,-0.96,0.18,0.27,1.03

Bond to hydrogen, length, relaxed length, force on H away from its neighbour:
C1–H13 1.07 1.09 0.54
C1–H14 1.10 1.09 -0.14
C1–H15 1.08 1.09 0.34
C2–H16 1.09 1.09 -0.01
C3–H17 1.03 1.08 2.14
C3–H18 1.11 1.09 -0.77
C3–H19 1.15 1.09 -1.37
C4–H20 1.08 1.09 0.21
C5–H21 1.05 1.08 1.41
C6–H22 1.06 1.09 0.89
C7–H23 1.15 1.08 -1.82
C7–H24 1.08 1.08 0.21
C8–H25 1.11 1.07 -1.08

C#C/C=C/N[C@H](C=C)[S@](C)=O

Energy above the relaxed shape: 6.87 eV

atom,x (Å),y (Å),z (Å),Fx (eV/Å),Fy (eV/Å),Fz (eV/Å)
C1,-0.14,-4.09,-2.63,0.82,-12.98,-10.36
C2,-0.17,-3.26,-1.94,-1.60,17.85,13.56
C3,-0.27,-1.92,-1.06,5.06,-6.83,-0.98
C4,0.74,-1.68,-0.21,4.03,-1.04,-0.81
N5,1.00,-0.41,0.39,0.34,-3.26,3.54
C6,-0.18,0.19,0.73,-6.73,4.41,-0.79
C7,-0.73,1.16,-0.43,-4.59,-2.24,4.32
C8,-2.06,1.54,-0.58,12.19,1.51,-3.30
S9,0.11,1.28,2.24,-4.63,4.92,-6.84
C10,1.25,2.42,1.36,-10.91,8.57,4.92
O11,0.90,0.52,3.06,5.12,-4.98,5.44
H12,0.00,-4.94,-3.18,0.02,-1.27,-1.08
H13,-1.03,-1.32,-1.04,-4.34,2.90,-0.72
H14,1.74,-2.34,-0.10,-2.82,1.21,-0.56
H15,1.28,-0.65,1.42,0.84,0.20,-2.10
H16,-1.26,-0.32,1.08,3.09,0.06,-0.75
H17,-0.04,1.45,-1.09,3.00,1.55,-2.67
H18,-2.74,1.17,-0.13,-8.55,-4.36,5.94
H19,-2.17,2.17,-1.34,-1.11,2.34,-2.73
H20,1.56,3.07,2.18,0.50,-0.23,-0.25
H21,0.62,3.28,0.60,1.68,-2.91,2.16
H22,1.91,2.02,0.90,8.61,-5.41,-5.93

Bond to hydrogen, length, relaxed length, force on H away from its neighbour:
C1–H12 1.02 1.06 1.64
C3–H13 0.97 1.08 5.19
C4–H14 1.20 1.08 -3.06
N5–H15 1.09 1.02 -1.81
C6–H16 1.24 1.10 -2.92
C7–H17 1.00 1.08 4.29
C8–H18 0.90 1.08 11.28
C8–H19 0.99 1.07 3.70
C10–H20 1.09 1.09 -0.18
C10–H21 1.31 1.09 -3.97
C10–H22 0.90 1.09 11.77

C/N=C(/C)CC(C)=O

Energy above the relaxed shape: 8.15 eV

atom,x (Å),y (Å),z (Å),Fx (eV/Å),Fy (eV/Å),Fz (eV/Å)
C1,2.19,-0.10,-0.63,-3.62,-9.62,-4.20
N2,0.92,-0.34,-1.25,-4.57,3.78,-2.07
C3,-0.35,0.59,-0.94,13.93,-5.80,3.21
C4,-1.33,0.38,-1.80,-6.00,0.28,-5.93
C5,-0.28,1.06,0.51,-5.04,-1.69,-4.38
C6,-1.12,-0.07,1.17,4.27,2.63,4.17
C7,-0.07,-0.96,1.97,-2.94,-5.42,-1.85
O8,-2.28,0.05,1.45,-0.25,-1.03,-1.06
H9,2.38,-1.31,-0.19,0.41,2.60,-1.81
H10,2.03,0.12,0.22,-0.98,4.84,10.90
H11,2.93,0.22,-1.17,3.95,1.84,-2.98
H12,-1.18,-0.17,-2.81,0.71,0.31,2.14
H13,-2.21,-0.11,-1.30,0.01,1.14,-0.72
H14,-1.47,1.44,-2.31,-0.99,-1.50,1.23
H15,-0.99,1.74,0.14,-1.17,2.94,1.86
H16,0.66,1.36,0.79,1.76,0.41,0.98
H17,0.42,-1.65,1.19,-0.32,1.13,0.47
H18,-0.86,-1.88,2.34,2.43,2.59,0.23
H19,0.82,-0.68,2.59,-1.59,0.58,-0.18

Bond to hydrogen, length, relaxed length, force on H away from its neighbour:
C1–H9 1.30 1.08 -2.97
C1–H10 0.89 1.09 11.75
C1–H11 0.97 1.10 5.28
C4–H12 1.16 1.09 -1.92
C4–H13 1.12 1.09 -0.82
C4–H14 1.18 1.10 -1.75
C5–H15 1.05 1.09 2.04
C5–H16 1.03 1.08 2.00
C7–H17 1.15 1.09 -1.13
C7–H18 1.27 1.09 -3.33
C7–H19 1.12 1.09 -1.22

C#C[C@H]1CC[C@@H]1NC(C)=O

Energy above the relaxed shape: 0.32 eV

atom,x (Å),y (Å),z (Å),Fx (eV/Å),Fy (eV/Å),Fz (eV/Å)
C1,-2.35,2.50,-1.00,0.16,-0.30,0.39
C2,-1.72,1.76,-0.29,-0.07,0.59,-0.72
C3,-0.93,0.85,0.46,-0.90,-1.94,1.80
C4,-1.70,0.01,1.61,-0.08,0.86,0.63
C5,-0.83,-1.20,1.26,-0.39,-0.50,-0.25
C6,-0.59,-0.54,-0.12,-0.28,-0.16,-0.11
N7,0.64,-0.71,-0.82,-0.51,-0.59,-2.03
C8,1.81,-0.33,-0.32,2.06,0.04,1.31
C9,3.01,-0.46,-1.22,0.24,-1.52,-0.78
O10,1.97,0.05,0.84,-0.52,0.03,-0.51
H11,-2.95,3.16,-1.54,-0.41,0.48,-0.46
H12,-0.08,1.27,0.95,0.45,0.32,-0.14
H13,-2.78,-0.12,1.35,0.72,0.09,0.20
H14,-1.60,0.41,2.67,-0.23,-0.43,-1.33
H15,0.09,-1.21,1.83,0.11,-0.05,0.13
H16,-1.30,-2.22,1.25,0.38,0.84,0.02
H17,-1.38,-0.89,-0.79,-0.18,0.27,-0.04
H18,0.62,-0.99,-1.82,-0.07,0.43,1.50
H19,3.90,-0.82,-0.67,-0.79,0.25,-0.20
H20,3.26,0.48,-1.66,0.16,0.96,-0.15
H21,2.82,-1.14,-2.09,0.12,0.34,0.73

Bond to hydrogen, length, relaxed length, force on H away from its neighbour:
C1–H11 1.04 1.06 0.78
C3–H12 1.07 1.09 0.42
C4–H13 1.12 1.08 -0.75
C4–H14 1.14 1.09 -1.41
C5–H15 1.08 1.08 0.16
C5–H16 1.12 1.09 -0.92
C6–H17 1.09 1.08 0.07
N7–H18 1.04 1.00 -1.56
C9–H19 1.11 1.09 -0.82
C9–H20 1.07 1.08 0.94
C9–H21 1.12 1.09 -0.79

ClC[C@H](c1ccccc1)c1cccs1

Energy above the relaxed shape: 1.90 eV

atom,x (Å),y (Å),z (Å),Fx (eV/Å),Fy (eV/Å),Fz (eV/Å)
Cl1,2.79,-2.35,-0.08,-0.73,0.59,0.52
C2,1.42,-1.66,0.96,-1.34,-4.11,-1.34
C3,0.18,-1.31,0.07,3.13,8.23,5.18
C4,0.49,-0.09,-0.85,-0.11,-2.00,0.46
C5,-0.20,-0.03,-2.03,1.58,3.77,-1.67
C6,0.08,1.10,-2.93,-0.34,-2.99,3.03
C7,1.02,2.00,-2.56,0.24,2.87,-1.93
C8,1.73,1.94,-1.36,-3.14,-3.00,-1.29
C9,1.45,0.86,-0.52,0.38,1.58,-1.42
C10,-0.91,-0.80,1.03,-0.20,-1.57,-0.10
C11,-1.27,0.45,1.50,0.60,-0.86,-0.98
C12,-2.38,0.37,2.38,2.98,-2.99,-2.15
C13,-2.74,-0.88,2.68,-1.26,-1.42,0.28
S14,-1.89,-2.05,1.78,0.45,0.79,-0.21
H15,1.15,-2.57,1.62,0.32,1.54,-0.87
H16,1.81,-0.90,1.54,0.72,1.71,1.02
H17,-0.05,-2.07,-0.45,-2.09,-5.62,-3.75
H18,-0.93,-0.72,-2.26,-1.26,-1.34,-0.45
H19,-0.47,1.19,-3.80,-0.89,0.16,-1.59
H20,1.13,2.91,-3.29,0.14,-1.76,1.58
H21,2.40,2.67,-1.25,2.55,2.25,1.23
H22,2.04,0.84,0.32,0.75,-0.53,1.77
H23,-0.74,1.34,1.14,-0.44,-0.10,0.23
H24,-2.74,1.15,2.83,-2.35,4.63,2.55
H25,-3.57,-1.20,3.30,0.31,0.16,-0.10

Bond to hydrogen, length, relaxed length, force on H away from its neighbour:
C2–H15 1.16 1.09 -1.78
C2–H16 1.03 1.09 2.10
C3–H17 0.95 1.09 7.06
C5–H18 1.03 1.08 1.89
C6–H19 1.03 1.07 1.83
C7–H20 1.17 1.08 -2.34
C8–H21 1.00 1.08 3.50
C9–H22 1.03 1.08 1.89
C11–H23 1.10 1.08 -0.37
C12–H24 0.97 1.09 5.78
C13–H25 1.08 1.07 -0.34